Bonds broken and formed, calculated (isolated molecules, 298.15 K, bond dissociation enthalpies in kcal/mol, ±0.6 kcal/mol):

COC(=O)c1cc2ccc(CN)cc2o1 + hydrogen sulfide (S) -> methanethiol (CS) + NCc1ccc2cc(C(=O)O)oc2c1: ΔH -5.3 kcal/mol
  broken: C-O in COC(=O)c1cc2ccc(CN)cc2o1 88.5, S-H in hydrogen sulfide (S) 90.9
  formed: C-S in methanethiol (CS) 74.4, O-H in NCc1ccc2cc(C(=O)O)oc2c1 110.3

COC(=O)c1cc2ccc(CO)cc2o1 + hydrogen chloride (Cl) -> COC(=O)c1cc2ccc(CCl)cc2o1 + water (O): ΔH -5.7 kcal/mol
  broken: C-O in COC(=O)c1cc2ccc(CO)cc2o1 80.2, Cl-H in hydrogen chloride (Cl) 103.0
  formed: C-Cl in COC(=O)c1cc2ccc(CCl)cc2o1 70.3, O-H in water (O) 118.6